Tautomeric equilibria, calculated (isolated molecules, 298.15 K, machine-learned potential, ±0.02 eV)

tautomer A: tautomer B; ΔH (A to B) (eV); ΔG (A to B) (eV); B at equilibrium (%)
- COc1ccc(C=CC(=CO)C2CCC2)cc1: COc1ccc(C=CC(C=O)C2CCC2)cc1; -0.177; -0.203; >99
- C=C(O)c1ccc(NC(C)=O)c(C#N)c1: CC(=O)Nc1ccc(C(C)=O)cc1C#N; -0.522; -0.536; >99
- CC(=O)N=C1CC=C(C(C)=O)C=C1C#N: CC(=O)Nc1ccc(C(C)=O)cc1C#N; -1.525; -1.507; >99
- C=C(O)C1C=CC(=NC(C)=O)C(C#N)=C1: CC(=O)Nc1ccc(C(C)=O)cc1C#N; -2.130; -2.135; >99
- C=C(O)N=C1C=CC(=C(C)O)C=C1C#N: CC(=O)Nc1ccc(C(C)=O)cc1C#N; -2.191; -2.224; >99
- CC=C1CC(F)CCC1=O: C=CC1CC(F)CCC1=O; 0.140; 0.154; <1
- CC=C1CC(F)CC=C1O: C=CC1CC(F)CCC1=O; -0.161; -0.150; >99
- C=CC1=C(O)CCC(F)C1: C=CC1CC(F)CCC1=O; -0.200; -0.207; >99
- C=CC1CC(F)CC=C1O: C=CC1CC(F)CCC1=O; -0.407; -0.417; >99
- O=S(=O)(O)OC=[N+]([O-])O: O=[N+]([O-])COS(=O)(=O)O; -0.551; -0.543; >99